Molecules relaxed and distorted, computed positions (Å). Atoms in the order of the SMILES, hydrogens last

C[S@](=O)[C@](N)(O)Cc1ccncc1:

1.904 eV higher:
atom,x (Å),y (Å),z (Å)
C1,-0.956,0.370,3.329
S2,0.610,-0.217,2.811
O3,1.573,0.848,3.229
C4,0.622,0.006,1.092
N5,1.785,-0.453,0.516
O6,0.449,1.584,0.878
C7,-0.575,-0.573,0.323
C8,-0.400,-0.410,-1.160
C9,0.060,-1.488,-1.886
C10,0.213,-1.402,-3.303
N11,-0.176,-0.216,-3.991
C12,-0.725,0.735,-3.211
C13,-0.836,0.703,-1.841
H14,-0.995,0.463,4.372
H15,-1.181,1.334,2.831
H16,-1.835,-0.341,2.955
H17,2.527,0.087,1.153
H18,1.999,-0.156,-0.422
H19,1.063,1.982,1.645
H20,-0.632,-1.539,0.584
H21,-1.537,-0.064,0.681
H22,0.340,-2.405,-1.446
H23,0.629,-2.190,-3.909
H24,-0.945,1.673,-3.773
H25,-1.182,1.565,-1.302

Relaxed:
atom,x (Å),y (Å),z (Å)
C1,-1.010,0.388,3.277
S2,0.623,-0.211,2.850
O3,1.575,0.847,3.313
C4,0.584,0.155,1.026
N5,1.839,-0.383,0.582
O6,0.453,1.545,0.906
C7,-0.585,-0.517,0.322
C8,-0.456,-0.438,-1.175
C9,0.059,-1.499,-1.913
C10,0.182,-1.370,-3.292
N11,-0.165,-0.274,-3.969
C12,-0.655,0.743,-3.252
C13,-0.816,0.712,-1.873
H14,-1.021,0.461,4.361
H15,-1.159,1.366,2.824
H16,-1.763,-0.327,2.949
H17,2.599,0.039,1.105
H18,1.973,-0.168,-0.399
H19,1.068,1.921,1.556
H20,-0.619,-1.561,0.632
H21,-1.504,-0.023,0.635
H22,0.362,-2.415,-1.422
H23,0.578,-2.187,-3.881
H24,-0.931,1.626,-3.812
H25,-1.206,1.573,-1.350

CN(CC(F)F)C(=O)CC(N)=O:

Relaxed:
atom,x (Å),y (Å),z (Å)
C1,0.122,-1.090,1.541
N2,-0.307,-0.874,0.165
C3,-0.021,-1.906,-0.811
C4,1.260,-1.625,-1.558
F5,2.312,-1.631,-0.692
F6,1.476,-2.619,-2.455
C7,-0.917,0.247,-0.284
O8,-1.123,0.435,-1.480
C9,-1.308,1.302,0.729
C10,-0.186,2.322,0.868
N11,0.123,2.956,-0.289
O12,0.365,2.540,1.929
H13,-0.606,-1.687,2.093
H14,0.276,-0.144,2.049
H15,1.073,-1.614,1.527
H16,-0.829,-1.957,-1.535
H17,0.079,-2.863,-0.303
H18,1.255,-0.671,-2.081
H19,-1.527,0.907,1.714
H20,-2.191,1.791,0.326
H21,-0.252,2.617,-1.158
H22,0.924,3.562,-0.296

3.754 eV higher:
atom,x (Å),y (Å),z (Å)
C1,0.145,-1.054,1.627
N2,-0.386,-0.976,0.191
C3,-0.009,-1.941,-0.781
C4,1.162,-1.620,-1.557
F5,2.402,-1.627,-0.668
F6,1.509,-2.640,-2.435
C7,-0.949,0.198,-0.276
O8,-1.083,0.444,-1.530
C9,-1.290,1.513,0.796
C10,-0.102,2.373,0.745
N11,0.147,3.052,-0.306
O12,0.406,2.613,1.887
H13,-0.503,-1.654,2.041
H14,0.113,-0.230,2.048
H15,1.012,-1.649,1.396
H16,-0.763,-1.942,-1.513
H17,0.102,-2.822,-0.316
H18,1.260,-0.729,-2.069
H19,-1.587,0.952,1.756
H20,-2.134,1.746,0.246
H21,-0.323,2.694,-1.030
H22,0.891,3.714,-0.296